Computed forces (±0.2 kcal/mol/Å), one bond to hydrogen stretched or pressed. Atoms in the order of the SMILES, hydrogens last

| molecule | bond | relaxed length (Å) | length (Å) | force on H, away from its neighbour (kcal/mol/Å) | energy above the relaxed shape (kcal/mol) |
| --- | --- | --- | --- | --- | --- |
| CC(C)(C)c1cccc(/C=C/C(F)(F)F)c1 | C7–H27 | 1.080 | 1.297 | -96.4 | 12.7 |
| C#Cc1ccc(SC)s1 | C8–H14 | 1.087 | 1.195 | -61.4 | 3.7 |
| CS[C@@H]1CCC[C@@H](OS(=O)(=O)O)C1 | C5–H21 | 1.091 | 1.004 | 85.2 | 3.4 |